Distorted molecules: calculated positions (Å), relaxed positions (Å), forces (eV/Å, ±0.009) and work on the way back, half of force times distance (eV); atoms in the order of the SMILES, hydrogens last

COc1ccc(C(=N)CN(C)C)cc1

atom,x (Å),y (Å),z (Å),x0 (Å),y0 (Å),z0 (Å),Fx (eV/Å),Fy (eV/Å),Fz (eV/Å),work (eV)
C1,3.495,-3.249,-2.094,3.484,-3.317,-2.246,2.083,-4.602,-5.559,0.567
O2,3.715,-1.952,-1.923,3.718,-1.951,-1.960,-0.781,0.820,1.268,-0.024
C3,2.602,-1.354,-1.465,2.676,-1.242,-1.456,10.798,8.746,-0.616,0.887
C4,1.450,-1.763,-1.268,1.414,-1.768,-1.206,-8.485,-6.497,1.249,0.208
C5,0.495,-0.932,-0.713,0.419,-0.941,-0.681,-1.826,0.559,-0.549,0.058
C6,0.639,0.436,-0.546,0.660,0.401,-0.409,7.782,-4.713,-2.560,-0.011
C7,-0.210,1.209,-0.001,-0.390,1.299,0.127,-10.529,10.370,7.641,1.903
N8,-0.215,2.571,0.127,-0.174,2.555,0.185,5.847,-4.717,-3.959,0.043
C9,-1.449,0.683,0.729,-1.702,0.669,0.566,-5.927,-2.283,-4.872,1.163
N10,-2.604,1.583,1.244,-2.528,1.591,1.320,14.009,3.615,4.952,0.735
C11,-2.089,1.779,2.762,-2.065,1.685,2.695,-0.045,-2.895,-2.794,0.229
C12,-3.773,1.158,1.264,-3.923,1.190,1.289,-12.802,-0.658,-2.760,0.915
C13,1.935,1.016,-0.629,1.938,0.912,-0.676,4.823,-4.796,-3.189,0.332
C14,3.104,0.135,-1.170,2.932,0.106,-1.186,-23.087,-6.463,5.624,2.034
H15,4.481,-3.619,-2.554,4.418,-3.705,-2.637,-1.345,0.182,0.529,0.013
H16,3.269,-4.004,-1.395,3.211,-3.867,-1.344,-0.324,0.195,2.300,0.081
H17,2.729,-3.480,-2.903,2.698,-3.434,-2.994,0.650,0.602,0.600,-0.024
H18,1.011,-2.925,-1.411,1.187,-2.803,-1.409,1.816,3.254,0.216,0.359
H19,-0.469,-1.410,-0.585,-0.555,-1.373,-0.499,-0.057,0.398,0.217,0.019
H20,-0.919,3.056,0.516,-1.012,3.003,0.563,-3.480,0.763,2.059,0.190
H21,-1.610,-0.382,1.014,-1.496,-0.248,1.139,1.073,0.637,1.201,0.179
H22,-2.177,0.400,-0.230,-2.245,0.363,-0.331,1.850,0.318,0.805,-0.109
H23,-2.111,0.851,3.338,-2.161,0.725,3.224,-0.539,-0.519,-0.394,0.069
H24,-2.667,2.429,3.255,-2.651,2.433,3.227,-2.209,2.736,1.535,-0.034
H25,-1.076,2.023,2.829,-1.020,1.988,2.717,1.544,0.934,-0.578,0.059
H26,-4.163,1.279,0.088,-4.274,1.155,0.260,0.429,-1.333,2.593,0.282
H27,-4.621,1.946,1.717,-4.521,1.919,1.834,2.371,-1.322,-0.745,0.093
H28,-4.122,0.255,1.792,-4.086,0.203,1.747,0.523,-0.550,-0.475,0.034
H29,2.132,1.993,-0.320,2.125,1.956,-0.470,0.012,1.353,0.257,-0.044
H30,3.862,0.443,-1.374,3.921,0.493,-1.388,15.823,5.863,-3.994,0.641

Sum of the work: 10.846 eV. Energy above the relaxed shape: 10.490 eV

O=C1NC(=O)[C@@H](c2ccco2)[C@H]1Cl

atom,x (Å),y (Å),z (Å),x0 (Å),y0 (Å),z0 (Å),Fx (eV/Å),Fy (eV/Å),Fz (eV/Å),work (eV)
O1,-3.333,1.267,-1.684,-3.333,1.267,-1.684,0.000,-0.008,0.002,0.000
C2,-2.272,1.152,-1.135,-2.272,1.152,-1.135,-0.006,0.036,-0.005,0.000
N3,-1.611,2.134,-0.420,-1.611,2.134,-0.420,0.022,-0.034,0.001,0.000
C4,-0.337,1.788,0.002,-0.337,1.788,0.002,-0.028,0.039,-0.045,0.000
O5,0.369,2.464,0.700,0.369,2.464,0.700,-0.013,-0.020,-0.007,0.000
C6,-0.017,0.447,-0.651,-0.017,0.447,-0.651,0.014,0.170,0.180,0.000
C7,0.844,-0.444,0.159,0.844,-0.444,0.159,-1.836,3.201,-0.354,0.000
C8,1.364,-0.383,1.408,1.364,-0.383,1.408,-1.039,2.409,0.489,0.000
C9,2.087,-1.607,1.591,2.087,-1.607,1.591,2.199,7.431,13.818,0.000
C10,1.840,-2.020,0.541,1.947,-2.306,0.441,4.146,-19.775,-14.111,3.755
O11,1.192,-1.610,-0.453,1.192,-1.610,-0.453,-2.131,3.173,-1.051,0.000
C12,-1.396,-0.096,-1.052,-1.396,-0.096,-1.052,-0.016,-0.020,0.007,0.000
Cl13,-2.106,-1.132,0.209,-2.106,-1.132,0.209,0.004,-0.005,-0.009,0.000
H14,-2.022,3.032,-0.219,-2.022,3.032,-0.219,-0.012,0.011,0.005,0.000
H15,0.502,0.698,-1.584,0.502,0.698,-1.584,0.013,0.005,-0.017,0.000
H16,1.258,0.435,2.096,1.258,0.435,2.096,-0.115,0.155,-0.063,0.000
H17,2.636,-1.917,2.462,2.636,-1.917,2.462,-0.057,-0.201,-0.368,0.000
H18,2.303,-3.263,0.108,2.303,-3.263,0.108,-1.132,3.426,1.525,0.000
H19,-1.406,-0.658,-1.978,-1.406,-0.658,-1.978,-0.012,0.007,0.002,0.000

Sum of the work: 3.755 eV. Energy above the relaxed shape: 3.987 eV

C=Cc1ccccn1

atom,x (Å),y (Å),z (Å),x0 (Å),y0 (Å),z0 (Å),Fx (eV/Å),Fy (eV/Å),Fz (eV/Å),work (eV)
C1,-1.771,-0.966,1.999,-1.771,-0.966,1.999,0.001,-0.015,0.009,0.000
C2,-0.767,-1.281,1.177,-0.767,-1.281,1.177,-0.010,0.022,-0.006,0.000
C3,-0.137,-0.334,0.247,-0.137,-0.334,0.247,0.021,-0.017,0.002,0.000
C4,0.902,-0.764,-0.582,0.902,-0.764,-0.582,0.008,-0.040,0.007,0.000
C5,1.493,0.136,-1.455,1.493,0.136,-1.455,-0.006,-0.041,0.022,0.000
C6,1.029,1.443,-1.474,1.029,1.443,-1.474,-1.525,-2.572,2.332,0.000
C7,-0.010,1.783,-0.612,-0.010,1.783,-0.612,0.009,-0.101,0.028,0.000
N8,-0.587,0.930,0.230,-0.587,0.930,0.230,-0.023,0.036,0.007,0.000
H9,-2.196,-1.705,2.662,-2.196,-1.705,2.662,0.001,0.008,-0.006,0.000
H10,-2.174,0.036,2.012,-2.174,0.036,2.012,0.003,0.001,-0.003,0.000
H11,-0.368,-2.288,1.169,-0.368,-2.288,1.169,-0.002,-0.009,0.001,0.000
H12,1.233,-1.793,-0.533,1.233,-1.793,-0.533,-0.005,0.010,0.000,0.000
H13,2.298,-0.176,-2.106,2.298,-0.176,-2.106,-0.015,0.007,0.013,0.000
H14,1.419,2.126,-2.081,1.453,2.185,-2.134,1.551,2.697,-2.405,0.170
H15,-0.397,2.794,-0.600,-0.397,2.794,-0.600,-0.008,0.012,0.001,0.000

Sum of the work: 0.170 eV. Energy above the relaxed shape: 0.156 eV